Computed reaction energies (gas phase, 298.15 K, from a machine-learned potential, ±3 kJ/mol):

reaction	type	ΔH (kJ/mol)	ΔG (kJ/mol)
C=Cc1cncc(CO)c1 + Cl (hydrogen chloride) -> OCc1cncc(CCCl)c1	addition of hydrogen chloride to the C=C bond	-53	-9
C=Cc1cncc(CO)c1 + BrBr (bromine) -> OCc1cncc(C(Br)CBr)c1	addition of bromine to the C=C bond	-109	-60